Calculated reaction enthalpies from bond strengths (isolated molecules, 298.15 K, bond dissociation enthalpies in kJ/mol, ±2 kJ/mol)

O=[N+]([O-])C1CN(S)CCO1 + [H][H] → O=[NH+][O-] + SN1CCOCC1; broken N-C in O=[N+]([O-])C1CN(S)CCO1 248.4, H-H in [H][H] 435.4; formed N-H in O=[NH+][O-] 294.5, C-H in SN1CCOCC1 406.7; ΔH 683.8 - 701.2 = -17.4 kJ/mol

O=[N+]([O-])C1CN(c2ccccc2)CCO1 + N → NC1CN(c2ccccc2)CCO1 + O=[NH+][O-]; broken C-N in O=[N+]([O-])C1CN(c2ccccc2)CCO1 254.0, N-H in N 448.6; formed C-N in NC1CN(c2ccccc2)CCO1 382.1, N-H in O=[NH+][O-] 294.5; ΔH 702.6 - 676.6 = 26.0 kJ/mol